## Proton affinities (computed, gas phase, 298.15 K, machine-learned potential, ±0.6 kcal/mol)

### NCc1cccc(C(=O)OCc2ccccc2)c1

ion formed                        atom  proton affinity (kcal/mol)
[NH3+]Cc1cccc(C(=O)OCc2ccccc2)c1  N     220.7
NCc1cccc(C(=[OH+])OCc2ccccc2)c1   O     211.3
NCc1cccc(C(=O)[OH+]Cc2ccccc2)c1   O     191.6

### Nc1cccc(C(=O)OCCc2ccccc2)c1

ion formed                        atom  proton affinity (kcal/mol)
[NH3+]c1cccc(C(=O)OCCc2ccccc2)c1  N     214.0
Nc1cccc(C(=[OH+])OCCc2ccccc2)c1   O     213.4
Nc1cccc(C(=O)[OH+]CCc2ccccc2)c1   O     193.3

### Nc1cccc(C(=O)OCCl)c1

ion formed                 atom  proton affinity (kcal/mol)
[NH3+]c1cccc(C(=O)OCCl)c1  N     206.2
Nc1cccc(C(=[OH+])OCCl)c1   O     200.7

### Nc1cccc(C(=O)OCF)c1

ion formed                atom  proton affinity (kcal/mol)
[NH3+]c1cccc(C(=O)OCF)c1  N     206.2
Nc1cccc(C(=[OH+])OCF)c1   O     200.1

### Nc1cccc(C(=O)OCO)c1

ion formed                atom  proton affinity (kcal/mol)
[NH3+]c1cccc(C(=O)OCO)c1  N     207.0
Nc1cccc(C(=[OH+])OCO)c1   O     203.6
Nc1cccc(C(=O)[OH+]CO)c1   O     185.4

### Nc1cccc(C(=O)OC[N+](=O)[O-])c1

ion formed                           atom  proton affinity (kcal/mol)
[NH3+]c1cccc(C(=O)OC[N+](=O)[O-])c1  N     204.3
Nc1cccc(C(=[OH+])OC[N+](=O)[O-])c1   O     196.7

### Nc1cccc(C(=O)OCc2ccccc2)c1

ion formed                       atom  proton affinity (kcal/mol)
Nc1cccc(C(=[OH+])OCc2ccccc2)c1   O     210.9
[NH3+]c1cccc(C(=O)OCc2ccccc2)c1  N     209.9
Nc1cccc(C(=O)[OH+]Cc2ccccc2)c1   O     190.8

### O=C(O)COC(=O)c1cccc(C(=O)O)c1

ion formed                         atom  proton affinity (kcal/mol)
O=C(O)COC(=[OH+])c1cccc(C(=O)O)c1  O     202.9
O=C(O)COC(=O)c1cccc(C(O)=[OH+])c1  O     197.0
O=C(O)C[OH+]C(=O)c1cccc(C(=O)O)c1  O     184.7

### O=C(O)COC(=O)c1cccc(C(F)(F)F)c1

ion formed                           atom  proton affinity (kcal/mol)
O=C(O)COC(=[OH+])c1cccc(C(F)(F)F)c1  O     200.1
O=C(O)C[OH+]C(=O)c1cccc(C(F)(F)F)c1  O     181.5

### O=C(O)COC(=O)c1cccc(C2CC2)c1

ion formed                        atom  proton affinity (kcal/mol)
O=C(O)COC(=[OH+])c1cccc(C2CC2)c1  O     207.1

### O=C(O)COC(=O)c1cccc(Cl)c1

ion formed                     atom  proton affinity (kcal/mol)
O=C(O)COC(=[OH+])c1cccc(Cl)c1  O     202.1
O=C(O)C[OH+]C(=O)c1cccc(Cl)c1  O     183.4

### O=C(O)COC(=O)c1cccc(F)c1

ion formed                    atom  proton affinity (kcal/mol)
O=C(O)COC(=[OH+])c1cccc(F)c1  O     197.9
O=C(O)C[OH+]C(=O)c1cccc(F)c1  O     183.3